Bonds broken and formed, calculated (gas phase, 298.15 K, bond dissociation enthalpies in kJ/mol, machine-learned potential, ±2 kJ/mol)

CSN1CCC(CN)C1 + O -> CSN1CCC(O)C1 + CN; broken C-C in CSN1CCC(CN)C1 335, O-H in O 496; formed C-O in CSN1CCC(O)C1 393, C-H in CN 388; ΔH 831 - 781 = 50 kJ/mol